House of single atoms of C, C16, calculated:

Start (Å):
C -2.95 -0.02 0.10
C -1.57 0.08 0.12
C -0.16 -0.04 -0.00
C 1.19 -0.04 0.02
C 2.56 0.04 0.01
C 2.90 0.98 0.05
C 2.87 2.34 0.17
C 2.90 3.71 0.04
C 1.95 4.74 -0.02
C 1.06 5.63 -0.03
C 0.21 6.66 -0.04
C -0.85 5.97 0.09
C -1.90 5.07 -0.01
C -2.66 4.02 0.07
C -2.94 2.71 0.03
C -3.03 1.43 0.03

Relaxed: C16
Energy released: 973 kJ/mol, ±2%

Relaxed positions (Å):
C (-2.50, 0.49, 0.05); C (-1.52, -0.25, 0.05); C (-0.21, -0.60, 0.05); C (1.01, -0.44, 0.05); C (2.18, 0.24, 0.05); C (2.93, 1.21, 0.05); C (3.28, 2.52, 0.04); C (3.12, 3.74, 0.04); C (2.44, 4.91, 0.03); C (1.47, 5.66, 0.03); C (0.16, 6.01, 0.02); C (-1.06, 5.85, 0.02); C (-2.23, 5.17, 0.03); C (-2.98, 4.20, 0.03); C (-3.33, 2.89, 0.04); C (-3.17, 1.67, 0.04)

---

Ladder of single atoms of O and P, P8O9:

Start (Å):
O (-0.02, 0.12, 0.09); P (-0.03, 1.32, 0.03); O (-0.21, 2.85, 0.04); P (-0.02, 4.15, -0.01); O (0.05, 5.67, -0.00); P (-0.04, 7.10, -0.06); O (-0.01, 8.73, 0.03); P (2.98, 0.01, 0.05); O (3.07, 1.47, 0.01); P (3.02, 2.89, 0.05); O (2.83, 4.35, 0.04); P (3.06, 5.65, 0.04); O (2.99, 7.15, 0.11); P (3.01, 8.69, -0.05); O (1.53, 1.58, -0.08); P (1.48, 4.53, 0.11); O (1.56, 7.34, -0.11)

Relaxed: P5O5, P2O2 and PO2
Energy released: 5406 kJ/mol, ±2%

Relaxed positions (Å):
O (0.36, -0.31, -0.94); P (0.56, 1.13, -1.12); O (-0.11, 2.27, -0.48); P (-0.03, 4.82, 0.16); O (0.27, 6.46, 0.55); P (-0.59, 7.75, 0.21); O (-1.75, 8.03, 1.05); P (2.92, -0.25, 1.06); O (4.14, 0.73, 1.53); P (3.79, 2.05, 0.58); O (2.54, 3.45, -1.17); P (3.35, 6.20, -0.80); O (2.66, 7.63, -0.34); P (2.14, 9.04, 0.07); O (2.52, 1.06, 0.10); P (1.86, 4.68, -0.67); O (0.61, 8.87, 0.46)

Heated to 2200 K, 1.5 ps at each temperature: P6O7 and P2O2

---

Snake of single atoms of C, C12:

Start (Å):
C 0.07 0.10 -0.03
C 0.65 1.15 0.07
C 1.72 1.75 -0.01
C 2.68 0.98 -0.03
C 3.53 -0.24 0.05
C 4.20 -1.24 0.04
C 5.34 -1.76 -0.11
C 6.18 -0.82 0.01
C 6.76 0.33 -0.06
C 7.63 1.53 0.10
C 8.81 1.59 0.02
C 9.63 0.55 -0.03

Relaxed: C12
Energy released: 9.4 eV, ±2%

---

Tree of single atoms of Br and K, K6Br6:

Start (Å):
Br 0.10 -0.01 -0.10
K 0.04 3.36 -0.10
Br 0.11 6.64 0.05
K 0.13 9.72 -0.03
Br -0.01 13.12 -0.01
K -0.02 16.44 0.08
Br -7.01 6.95 0.08
K -3.56 5.93 -0.02
Br 3.46 5.76 0.05
K 7.00 6.99 0.00
Br -4.75 12.91 -0.12
K 4.79 12.78 -0.08

Relaxed: K6Br6
Energy released: 10.8 eV, ±2%

---

Tree of single atoms of H and Li, H4Li8:

Start (Å):
Li (0.03, 0.04, -0.02); Li (0.02, 1.35, 0.06); Li (0.06, 2.85, 0.05); Li (-0.03, 4.34, 0.00); Li (0.01, 5.75, -0.04); Li (0.01, 7.13, -0.00); H (-3.00, 3.06, -0.01); H (-1.67, 2.54, 0.05); H (1.59, 2.55, 0.03); H (3.11, 2.98, 0.06); Li (-2.02, 5.66, -0.11); Li (1.90, 5.55, 0.01)

Relaxed: Li8 and 2 H2
Energy released: 451 kcal/mol, ±2%

Heated to 2200 K, 1.5 ps at each temperature: Li4, Li2, 2 H2 and 2 Li

---

Wheel of single atoms of H, Na and O, Na18H4O5:

Start (Å):
Na (4.62, 0.04, -0.05); Na (4.18, 1.57, -0.08); Na (3.40, 2.91, 0.01); Na (2.36, 4.00, -0.13); Na (0.78, 4.39, 0.06); Na (-0.80, 4.38, -0.07); Na (-2.22, 3.99, -0.05); Na (-3.44, 2.79, 0.08); Na (-4.21, 1.52, -0.00); Na (-4.56, -0.04, 0.17); Na (-4.27, -1.48, 0.05); Na (-3.36, -2.78, -0.02); Na (-2.32, -4.01, -0.04); Na (-0.80, -4.38, 0.09); Na (0.68, -4.39, -0.07); Na (2.37, -3.95, 0.07); Na (3.46, -2.93, 0.09); Na (4.14, -1.47, 0.01); O (-3.03, -0.04, -0.13); O (-1.46, -0.07, -0.10); O (-0.08, -0.03, 0.10); O (1.56, 0.03, 0.05); O (2.93, -0.03, 0.00); H (0.01, -3.14, 0.04); H (-0.09, -1.48, -0.01); H (-0.01, 1.45, -0.01); H (0.04, 3.06, -0.01)

Relaxed: Na18H4O5
Energy released: 2202 kcal/mol, ±2%

Heated to 2200 K, 1.5 ps at each temperature: Na17H2O5, H2 (hydrogen) and Na